Tautomers, computed (gas phase, 298.15 K, ±1.7 kJ/mol)

{"tautomer_a": "CC(=O)CC=CC1CC1", "tautomer_b": "C=C(O)CC=CC1CC1", "delta_h_a_to_b_kj_per_mol": 49, "delta_g_a_to_b_kj_per_mol": 51, "b_at_equilibrium": "<1"}
{"tautomer_a": "CC(=O)CC=CC1CC1", "tautomer_b": "CC(=O)C=CCC1CC1", "delta_h_a_to_b_kj_per_mol": -7, "delta_g_a_to_b_kj_per_mol": -6, "b_at_equilibrium": 91}
{"tautomer_a": "CC(=O)CC=CC1CC1", "tautomer_b": "C=C(O)C=CCC1CC1", "delta_h_a_to_b_kj_per_mol": 38, "delta_g_a_to_b_kj_per_mol": 41, "b_at_equilibrium": "<1"}
{"tautomer_a": "CC(=O)CC=CC1CC1", "tautomer_b": "CC(O)=CC=CC1CC1", "delta_h_a_to_b_kj_per_mol": 22, "delta_g_a_to_b_kj_per_mol": 25, "b_at_equilibrium": "<1"}